Vibrations, computed (gas phase, harmonic):

CS[C@@H]1N[C@H]2C[C@@]2(NCC(F)(F)F)N1, C7H12F3N3S:

Vibrational wavenumbers, cm⁻¹: 29, 42, 58, 90, 120, 124, 143, 167, 190, 247, 312, 345, 361, 393, 415, 482, 504, 542, 566, 603, 647, 695, 712, 743, 754, 770, 836, 861, 875, 887, 944, 965, 975, 979, 1009, 1021, 1048, 1053, 1067, 1098, 1130, 1148, 1191, 1201, 1242, 1263, 1292, 1307, 1316, 1339, 1348, 1402, 1418, 1431, 1444, 1473, 1490, 1494, 1497, 1520, 3032, 3044, 3080, 3125, 3133, 3141, 3150, 3199, 3245, 3520, 3528, 3552
Zero-point energy: 5.540 eV
Entropy at 298.15 K (vibrations below 60 cm^-1 counted as 60): 498.4 J/(mol K)
Rotational constants (GHz): 0.880, 0.392, 0.313

CS[C@@H]1N[C@@H]2CCCC[C@@H](O)[C@H]2CCS1, C11H21NOS2:

Vibrational wavenumbers, cm⁻¹: 40, 67, 90, 99, 136, 136, 140, 209, 237, 249, 261, 267, 286, 294, 304, 332, 364, 375, 390, 456, 462, 501, 532, 553, 639, 653, 691, 728, 774, 790, 811, 833, 841, 868, 884, 934, 954, 977, 980, 986, 1029, 1039, 1048, 1080, 1085, 1099, 1124, 1139, 1148, 1154, 1169, 1199, 1212, 1218, 1241, 1261, 1270, 1288, 1295, 1315, 1336, 1344, 1349, 1355, 1361, 1386, 1392, 1397, 1402, 1411, 1422, 1438, 1467, 1469, 1484, 1487, 1491, 1491, 1494, 1498, 1504, 2980, 2999, 3011, 3014, 3017, 3029, 3030, 3039, 3046, 3046, 3050, 3067, 3070, 3076, 3081, 3098, 3104, 3136, 3155, 3530, 3844
Zero-point energy: 8.612 eV
Entropy at 298.15 K (vibrations below 60 cm^-1 counted as 60): 523.9 J/(mol K)
Rotational constants (GHz): 0.789, 0.304, 0.254

CS[C@@H]1NC[C@@H](OCCC(C)=O)[C@H]1C=O, C10H17NO3S:

Vibrational wavenumbers, cm⁻¹: 28, 30, 46, 59, 77, 86, 117, 131, 160, 162, 174, 179, 224, 247, 277, 318, 328, 391, 428, 464, 476, 510, 612, 626, 693, 746, 747, 769, 774, 827, 866, 889, 903, 947, 958, 962, 978, 985, 992, 1016, 1029, 1058, 1076, 1117, 1128, 1141, 1167, 1202, 1213, 1230, 1241, 1274, 1284, 1287, 1332, 1344, 1354, 1365, 1379, 1386, 1407, 1420, 1435, 1451, 1468, 1472, 1474, 1483, 1486, 1497, 1519, 1774, 1782, 2936, 3013, 3018, 3032, 3040, 3044, 3044, 3053, 3074, 3092, 3100, 3113, 3136, 3138, 3152, 3165, 3515
Zero-point energy: 7.262 eV
Entropy at 298.15 K (vibrations below 60 cm^-1 counted as 60): 554.9 J/(mol K)
Rotational constants (GHz): 0.852, 0.312, 0.288

CS[C@@H]1NC[C@H](OCCC(C)=O)[C@@H]1C=O, C10H17NO3S:

Vibrational wavenumbers, cm⁻¹: 16, 33, 44, 46, 68, 91, 113, 135, 148, 154, 176, 205, 223, 265, 315, 329, 342, 370, 416, 435, 474, 484, 492, 617, 684, 738, 754, 770, 788, 819, 857, 900, 931, 938, 967, 971, 980, 983, 997, 1027, 1057, 1065, 1100, 1113, 1137, 1148, 1177, 1205, 1228, 1235, 1250, 1281, 1287, 1298, 1320, 1325, 1361, 1366, 1368, 1382, 1405, 1423, 1430, 1456, 1468, 1471, 1480, 1485, 1492, 1492, 1523, 1764, 1771, 3001, 3021, 3025, 3038, 3040, 3045, 3046, 3050, 3082, 3086, 3101, 3112, 3133, 3140, 3150, 3163, 3521
Zero-point energy: 7.266 eV
Entropy at 298.15 K (vibrations below 60 cm^-1 counted as 60): 554.2 J/(mol K)
Rotational constants (GHz): 0.654, 0.449, 0.362

CS[C@@H]1NC[C@H](OCCC(C)=O)[C@H]1C=O, C10H17NO3S:

Vibrational wavenumbers, cm⁻¹: 25, 32, 39, 59, 73, 85, 118, 129, 140, 167, 190, 204, 227, 256, 261, 296, 330, 406, 426, 450, 476, 495, 534, 616, 684, 710, 728, 774, 792, 818, 865, 892, 933, 956, 966, 976, 980, 994, 1015, 1023, 1036, 1070, 1104, 1110, 1128, 1141, 1164, 1203, 1213, 1234, 1251, 1281, 1290, 1310, 1334, 1345, 1363, 1371, 1381, 1394, 1409, 1416, 1443, 1452, 1463, 1473, 1485, 1486, 1490, 1498, 1517, 1767, 1773, 2936, 3015, 3021, 3039, 3043, 3046, 3046, 3049, 3058, 3061, 3092, 3113, 3134, 3134, 3151, 3164, 3499
Zero-point energy: 7.262 eV
Entropy at 298.15 K (vibrations below 60 cm^-1 counted as 60): 555.6 J/(mol K)
Rotational constants (GHz): 0.647, 0.393, 0.317

CS[C@@H]1NC[C@@]2(/N=N/[C@]34CSC[C@H]3C[C@H]4C(F)(F)F)CCN[C@@H]2S1, C14H21F3N4S3:

Vibrational wavenumbers, cm⁻¹: 11, 28, 42, 51, 61, 69, 74, 96, 113, 137, 143, 151, 171, 177, 192, 218, 234, 244, 266, 285, 296, 304, 330, 358, 362, 395, 422, 426, 434, 457, 496, 511, 538, 548, 590, 606, 614, 670, 672, 687, 707, 736, 736, 760, 772, 784, 813, 823, 826, 855, 860, 886, 893, 908, 923, 934, 954, 976, 979, 989, 1003, 1038, 1052, 1056, 1069, 1078, 1091, 1115, 1118, 1135, 1139, 1142, 1165, 1173, 1190, 1192, 1204, 1215, 1223, 1230, 1245, 1247, 1249, 1272, 1278, 1282, 1306, 1314, 1319, 1324, 1328, 1346, 1348, 1356, 1372, 1384, 1429, 1433, 1472, 1477, 1479, 1485, 1486, 1491, 1496, 1505, 1523, 1610, 2910, 3025, 3034, 3039, 3048, 3054, 3062, 3064, 3082, 3083, 3094, 3098, 3099, 3115, 3126, 3139, 3140, 3149, 3156, 3509, 3553
Zero-point energy: 9.711 eV
Entropy at 298.15 K (vibrations below 60 cm^-1 counted as 60): 674.4 J/(mol K)
Rotational constants (GHz): 0.283, 0.149, 0.117